**Computed reaction enthalpies from bond strengths (isolated molecules, 298.15 K, bond dissociation enthalpies in kcal/mol, ±0.5 kcal/mol)**

CC(C)C(C)Cl + water (O) → methanol (CO) + CC(C)CCl
Broken: C-C in CC(C)C(C)Cl 88.3, O-H in water (O) 118.6
Formed: C-O in methanol (CO) 91.8, C-H in CC(C)CCl 97.9
ΔH = 206.9 - 189.7 = 17.2 kcal/mol

CC(=O)OC[N+](=O)[O-] + hydrogen bromide (Br) → O=C(CBr)OC[N+](=O)[O-] + hydrogen ([H][H])
Broken: C-H in CC(=O)OC[N+](=O)[O-] 98.8, Br-H in hydrogen bromide (Br) 87.2
Formed: C-Br in O=C(CBr)OC[N+](=O)[O-] 62.1, H-H in hydrogen ([H][H]) 104.1
ΔH = 186.0 - 166.2 = 19.8 kcal/mol